# Conformers (calculated, isolated molecules, atoms numbered as in the SMILES, hydrogens last, ±0.1 kcal/mol)

## CN[C@@]1(OCB(O)O)[C@H](C#N)CN[C@@]1(O)S

conformer: shape, relative energy (kcal/mol)
- 1: C1-N2-C3-O4 -42°; N2-C3-O4-C5 -64°; C3-O4-C5-B6 177°; O4-C5-B6-O7 10°; C5-B6-O7-H23 1°; hydrogen bond O7-H···O4 2.19 Å, 0.00
- 2: C1-N2-C3-O4 -64°; N2-C3-O4-C5 163°; C3-O4-C5-B6 -175°; O4-C5-B6-O7 -177°; C5-B6-O7-H23 -179°; hydrogen bond O8-H···O4 2.15 Å; hydrogen bond O15-H···O4 2.17 Å, 0.75
- 3: C1-N2-C3-O4 -53°; N2-C3-O4-C5 83°; C3-O4-C5-B6 -136°; O4-C5-B6-O7 -177°; C5-B6-O7-H23 180°; hydrogen bond O8-H···O4 2.17 Å; hydrogen bond O15-H···O4 2.03 Å, 0.80
- 4: C1-N2-C3-O4 -46°; N2-C3-O4-C5 -56°; C3-O4-C5-B6 161°; O4-C5-B6-O7 162°; C5-B6-O7-H23 177°; hydrogen bond O15-H···O4 2.05 Å, 5.02

## CN[C@@]1(OCB(O)O)[C@H](C#N)CN[C@]1(O)S

- 1: C1-N2-C3-O4 -49°; N2-C3-O4-C5 -57°; C3-O4-C5-B6 -175°; O4-C5-B6-O7 3°; C5-B6-O7-H23 0°; hydrogen bond O7-H···O4 2.18 Å, 0.00
- 2: C1-N2-C3-O4 -50°; N2-C3-O4-C5 -53°; C3-O4-C5-B6 -162°; O4-C5-B6-O7 6°; C5-B6-O7-H23 0°; hydrogen bond O7-H···O4 2.20 Å, 1.59
- 3: C1-N2-C3-O4 64°; N2-C3-O4-C5 36°; C3-O4-C5-B6 172°; O4-C5-B6-O7 176°; C5-B6-O7-H23 1°; hydrogen bond O8-H···O4 2.14 Å, 5.73
- 4: C1-N2-C3-O4 61°; N2-C3-O4-C5 46°; C3-O4-C5-B6 115°; O4-C5-B6-O7 0°; C5-B6-O7-H23 -178°, 5.74

## CN[C@@]1(OCc2ncc[nH]2)CS1

- 1: C1-N2-C3-O4 -70°; N2-C3-O4-C5 -72°; C3-O4-C5-C6 97°; O4-C5-C6-N7 116°; hydrogen bond N10-H···N2 2.12 Å, 0.00
- 2: C1-N2-C3-O4 -69°; N2-C3-O4-C5 -61°; C3-O4-C5-C6 -119°; O4-C5-C6-N7 -132°, 0.43
- 3: C1-N2-C3-O4 66°; N2-C3-O4-C5 79°; C3-O4-C5-C6 -98°; O4-C5-C6-N7 -121°; hydrogen bond N10-H···N2 2.12 Å, 1.01
- 4: C1-N2-C3-O4 65°; N2-C3-O4-C5 64°; C3-O4-C5-C6 169°; O4-C5-C6-N7 164°, 1.14
- 5: C1-N2-C3-O4 -54°; N2-C3-O4-C5 -70°; C3-O4-C5-C6 85°; O4-C5-C6-N7 -99°, 1.16

## CN[C@@]1(OCc2nnon2)CCC[C@@H]2N[C@@H]21

- 1: C1-N2-C3-O4 -58°; N2-C3-O4-C5 -63°; C3-O4-C5-C6 91°; O4-C5-C6-N7 70°, 0.00
- 2: C1-N2-C3-O4 62°; N2-C3-O4-C5 -165°; C3-O4-C5-C6 96°; O4-C5-C6-N7 61°, 1.23
- 3: C1-N2-C3-O4 -179°; N2-C3-O4-C5 -62°; C3-O4-C5-C6 -159°; O4-C5-C6-N7 58°, 1.69
- 4: C1-N2-C3-O4 -47°; N2-C3-O4-C5 -63°; C3-O4-C5-C6 -87°; O4-C5-C6-N7 -56°, 1.92
- 5: C1-N2-C3-O4 -52°; N2-C3-O4-C5 -76°; C3-O4-C5-C6 76°; O4-C5-C6-N7 69°, 2.12

## CN[C@@]1(OCc2nnon2)CCC[C@H]2N[C@@H]21

- 1: C1-N2-C3-O4 -56°; N2-C3-O4-C5 -63°; C3-O4-C5-C6 93°; O4-C5-C6-N7 68°, 0.00
- 2: C1-N2-C3-O4 -53°; N2-C3-O4-C5 -67°; C3-O4-C5-C6 89°; O4-C5-C6-N7 -95°, 0.14
- 3: C1-N2-C3-O4 -55°; N2-C3-O4-C5 -44°; C3-O4-C5-C6 -64°; O4-C5-C6-N7 86°, 0.28
- 4: C1-N2-C3-O4 70°; N2-C3-O4-C5 60°; C3-O4-C5-C6 -153°; O4-C5-C6-N7 66°, 2.85

## CN[C@@]1(OCc2nnon2)CCC[C@H]2N[C@H]21

- 1: C1-N2-C3-O4 68°; N2-C3-O4-C5 59°; C3-O4-C5-C6 -153°; O4-C5-C6-N7 65°, 0.00
- 2: C1-N2-C3-O4 66°; N2-C3-O4-C5 58°; C3-O4-C5-C6 97°; O4-C5-C6-N7 59°, 1.00
- 3: C1-N2-C3-O4 67°; N2-C3-O4-C5 68°; C3-O4-C5-C6 -65°; O4-C5-C6-N7 111°, 1.11
- 4: C1-N2-C3-O4 52°; N2-C3-O4-C5 63°; C3-O4-C5-C6 -156°; O4-C5-C6-N7 69°, 3.64
- 5: C1-N2-C3-O4 -59°; N2-C3-O4-C5 -180°; C3-O4-C5-C6 -98°; O4-C5-C6-N7 -52°, 4.08